## Geometry and vibrations (calculated, isolated molecules, Å, at the energy minimum)

### COCC(=O)O/N=C/N(C)C, C6H12N2O3

23
COCC(=O)O/N=C/N(C)C
C 1.29 0.25 1.14
H -3.12 -2.27 -1.87
N 0.20 0.16 0.46
H -1.39 -0.86 -1.20
O -3.38 -0.31 -1.24
H 1.29 0.10 2.21
H -4.78 -1.67 -1.77
C -3.81 -1.66 -1.29
C 3.52 1.11 1.34
H 3.50 0.75 -1.24
O -0.84 -0.21 1.37
H 3.45 0.76 2.37
H 3.44 2.20 1.34
C 2.48 0.81 -0.87
C -2.05 -0.36 0.77
H -3.90 -2.08 -0.28
H 1.86 0.09 -1.40
C -2.09 -0.17 -0.74
H -1.75 0.84 -0.97
H 2.08 1.81 -1.06
H 4.49 0.83 0.94
N 2.48 0.49 0.54
O -2.99 -0.63 1.46

Harmonic vibrations (cm^-1): 26, 63, 83, 96, 142, 144, 174, 193, 220, 235, 253, 314, 315, 392, 416, 472, 487, 544, 635, 689, 846, 913, 975, 981, 1002, 1039, 1090, 1132, 1140, 1170, 1178, 1184, 1217, 1243, 1291, 1318, 1362, 1405, 1439, 1452, 1456, 1477, 1481, 1490, 1496, 1497, 1514, 1524, 1538, 1691, 1831, 3004, 3010, 3016, 3021, 3092, 3096, 3106, 3122, 3140, 3149, 3153, 3155
Zero-point energy: 498.4 kJ/mol
Entropy at 298.15 K (vibrations below 60 cm^-1 counted as 60): 470.4 J/(mol K)
Rotational constants (GHz): 2.729, 0.441, 0.392

### COCC(=O)O/N=C\N(C)C, C6H12N2O3

23
COCC(=O)O/N=C\N(C)C
H -2.79 -1.14 0.00
H 3.56 2.11 -3.52
C -0.58 -0.16 1.67
H -3.28 -0.80 2.73
C 1.46 1.67 -1.09
H -1.81 -0.88 3.72
C 3.14 1.53 -2.71
C 0.58 0.50 -1.51
N 0.14 0.40 0.77
H -0.39 0.25 2.65
H 0.83 2.41 -0.60
N -1.49 -1.17 1.67
H -1.28 -2.03 -0.24
O 0.44 0.11 -2.63
H -2.50 -2.36 3.05
H 3.91 1.38 -1.94
O 2.06 2.28 -2.19
H 2.19 1.32 -0.36
H 2.81 0.56 -3.09
C -2.31 -1.31 2.86
C -2.05 -1.79 0.48
H -2.54 -2.71 0.79
O -0.10 -0.15 -0.52

Harmonic vibrations (cm^-1): 26, 40, 84, 91, 129, 142, 143, 161, 199, 220, 225, 316, 338, 423, 445, 522, 542, 560, 615, 780, 821, 913, 945, 974, 976, 1039, 1091, 1108, 1132, 1169, 1175, 1184, 1214, 1242, 1292, 1317, 1379, 1406, 1420, 1456, 1460, 1482, 1483, 1493, 1498, 1503, 1517, 1523, 1535, 1723, 1828, 3005, 3016, 3030, 3034, 3089, 3095, 3111, 3122, 3143, 3148, 3182, 3206
Zero-point energy: 499.3 kJ/mol
Entropy at 298.15 K (vibrations below 60 cm^-1 counted as 60): 473.3 J/(mol K)
Rotational constants (GHz): 3.335, 0.450, 0.409

### O=C(CCCl)C[C@H](O)F, C5H8ClFO2

17
O=C(CCCl)C[C@H](O)F
H 0.70 -1.36 1.46
H -0.67 -2.53 -1.02
H 1.43 1.06 0.78
H -1.34 -2.57 0.61
H -0.10 1.65 1.44
C 0.29 2.29 -0.56
Cl 0.49 -4.02 0.38
O -0.99 2.66 -0.88
F 0.92 1.73 -1.67
H -1.52 1.85 -0.89
H 0.85 3.19 -0.31
H 1.34 -1.30 -0.16
C -0.42 -2.53 0.04
C 0.38 1.25 0.55
C -0.32 -0.03 0.16
O -1.43 -0.01 -0.34
C 0.41 -1.32 0.41

Harmonic vibrations (cm^-1): 16, 81, 94, 103, 136, 209, 290, 356, 389, 470, 510, 561, 653, 722, 752, 814, 857, 907, 928, 1006, 1050, 1076, 1123, 1144, 1183, 1242, 1282, 1308, 1324, 1380, 1383, 1417, 1459, 1466, 1500, 1502, 1754, 3042, 3065, 3082, 3112, 3116, 3126, 3174, 3687
Zero-point energy: 346.0 kJ/mol
Entropy at 298.15 K (vibrations below 60 cm^-1 counted as 60): 414.9 J/(mol K)
Rotational constants (GHz): 3.711, 0.503, 0.483

### C[S@](=O)[C@](N)(C#N)C[Si](C)(C)C, C7H16N2OSSi

28
C[S@](=O)[C@](N)(C#N)C[Si](C)(C)C
C 1.39 -1.00 1.88
H -1.01 -3.18 2.46
C 1.72 0.22 -1.12
H 0.55 2.55 -4.20
C 0.31 0.57 -0.99
H 1.46 -1.35 2.91
S -0.33 0.94 -2.75
H -2.48 0.05 2.00
H 1.86 1.74 -3.30
H 0.76 2.46 -0.37
H -1.59 -0.34 -0.71
C 0.87 2.19 -3.23
O -1.59 1.68 -2.46
H -2.04 -2.91 1.06
H 0.85 3.00 -2.51
C -0.54 -0.60 -0.52
H 1.77 0.02 1.84
H -0.32 -1.47 -1.15
H -1.07 1.05 2.35
C -1.45 0.03 2.36
H -0.40 -3.52 0.84
Si -0.38 -1.08 1.31
H -1.47 -0.32 3.39
H -0.83 2.06 -0.29
H 2.04 -1.63 1.27
C -1.02 -2.83 1.42
N 0.12 1.72 -0.14
N 2.83 -0.05 -1.30

Harmonic vibrations (cm^-1): 36, 59, 76, 100, 128, 149, 155, 168, 179, 187, 191, 198, 203, 224, 229, 255, 274, 282, 327, 365, 393, 443, 466, 580, 608, 665, 679, 683, 696, 707, 716, 719, 780, 807, 833, 865, 878, 883, 914, 947, 955, 1037, 1098, 1129, 1242, 1260, 1287, 1290, 1297, 1331, 1378, 1451, 1454, 1457, 1461, 1463, 1470, 1473, 1473, 1480, 1662, 2280, 3018, 3026, 3029, 3030, 3045, 3079, 3106, 3109, 3110, 3112, 3122, 3127, 3150, 3161, 3454, 3571
Zero-point energy: 590.5 kJ/mol
Entropy at 298.15 K (vibrations below 60 cm^-1 counted as 60): 545.4 J/(mol K)
Rotational constants (GHz): 1.159, 0.454, 0.397

### C[S@](=O)[C@@](N)(C#N)C[Si](C)(C)C, C7H16N2OSSi

28
C[S@](=O)[C@@](N)(C#N)C[Si](C)(C)C
C -1.36 1.40 1.19
O 1.81 2.84 -0.54
N -2.43 1.58 1.57
C -0.32 -2.41 -1.69
S 0.48 3.04 0.09
H -1.71 3.17 -0.85
C -0.70 3.28 -1.24
C 0.08 0.32 -0.52
H 2.54 -1.77 -0.18
H 0.41 -2.18 -2.46
H -0.55 4.29 -1.60
H -2.22 -1.57 0.87
H 1.79 -3.17 0.58
C 1.76 -2.08 0.51
H -0.48 2.56 -2.03
Si 0.08 -1.53 -0.08
H 1.98 -1.67 1.49
H -1.27 -2.97 1.38
C -0.00 1.29 0.64
C -1.23 -1.90 1.19
H -1.01 -1.40 2.14
H 1.00 0.55 -1.07
N 0.93 0.92 1.68
H 1.87 0.96 1.29
H -0.75 0.50 -1.21
H -1.30 -2.12 -2.06
H 0.90 1.58 2.45
H -0.33 -3.49 -1.54

Harmonic vibrations (cm^-1): 39, 62, 76, 104, 120, 148, 155, 163, 174, 183, 185, 203, 210, 230, 231, 242, 274, 303, 336, 373, 386, 435, 455, 578, 614, 665, 681, 692, 703, 706, 713, 721, 779, 806, 835, 864, 879, 884, 921, 952, 962, 1035, 1107, 1124, 1232, 1252, 1287, 1290, 1297, 1330, 1375, 1453, 1456, 1457, 1461, 1464, 1470, 1473, 1476, 1481, 1661, 2281, 3015, 3025, 3028, 3029, 3047, 3086, 3104, 3108, 3109, 3111, 3122, 3129, 3153, 3163, 3472, 3565
Zero-point energy: 590.8 kJ/mol
Entropy at 298.15 K (vibrations below 60 cm^-1 counted as 60): 545.3 J/(mol K)
Rotational constants (GHz): 1.046, 0.472, 0.426

### C#C[C@H]1NC(=O)[C@@H]1c1ccncc1, C10H8N2O

21
C#C[C@H]1NC(=O)[C@@H]1c1ccncc1
H -2.89 3.83 1.44
C -2.08 3.24 1.09
H 1.56 -3.77 -0.84
C 0.86 -2.95 -0.89
C 0.96 -1.89 -0.01
H -1.71 -2.14 -2.69
C -1.16 2.57 0.69
N 1.26 2.05 0.79
H -0.59 0.19 1.67
C 0.04 -0.85 -0.10
H 1.74 -1.86 0.74
H -1.69 -0.16 -1.21
C -0.96 -2.05 -1.92
H -0.04 1.74 -0.88
H 1.82 2.88 0.79
N -0.08 -3.05 -1.84
C -0.94 -0.94 -1.09
C -0.05 1.75 0.21
C 0.09 0.32 0.83
C 1.47 0.80 1.31
O 2.40 0.30 1.89

Harmonic vibrations (cm^-1): 27, 42, 94, 113, 151, 219, 252, 320, 348, 382, 425, 498, 502, 556, 579, 656, 676, 677, 707, 736, 753, 817, 886, 897, 948, 983, 986, 1006, 1010, 1023, 1063, 1095, 1109, 1167, 1185, 1230, 1244, 1248, 1262, 1334, 1363, 1380, 1393, 1443, 1533, 1603, 1648, 1858, 2178, 3072, 3087, 3170, 3177, 3188, 3207, 3460, 3627
Zero-point energy: 416.3 kJ/mol
Entropy at 298.15 K (vibrations below 60 cm^-1 counted as 60): 438.6 J/(mol K)
Rotational constants (GHz): 1.395, 0.570, 0.425